Geometry (calculated, gas phase, Å, at the energy minimum)

O=Cc1cccc(CCc2ccccc2)c1, C15H14O:

Rotational constants (GHz): 0.749, 0.424, 0.313

30
C15H14O
C 0.8678 -0.7680 1.9155
C -0.9541 -3.1955 -0.3830
H 0.9510 -1.4734 2.7435
C -0.1006 0.3626 2.3158
C -0.4624 -2.5699 0.7629
C 0.7772 2.4013 1.1329
C 0.7108 -1.1445 -3.0584
H -0.9463 -3.2040 -2.5425
H -0.7621 -2.9317 1.7388
O 0.3439 -1.6012 -4.1173
H -1.6276 -4.0355 -0.2885
C -1.2797 2.3148 -0.7268
C 0.7370 3.3300 0.0993
H 0.2506 0.8095 3.2473
H 1.3996 -0.2812 -3.0242
H -0.3242 4.0064 -1.6422
C -0.2051 1.4170 1.2494
H 1.5041 4.0881 0.0261
C 0.2976 -1.6608 -1.7370
C 0.7871 -1.0441 -0.5896
H -1.9984 0.6246 0.3832
C -1.2346 1.3883 0.3099
C 0.4113 -1.4877 0.6780
H -1.0852 -0.0663 2.5093
H -2.0828 2.2743 -1.4492
H 1.8581 -0.3409 1.7491
H 1.5805 2.4396 1.8587
C -0.2915 3.2864 -0.8371
H 1.4570 -0.1967 -0.6862
C -0.5791 -2.7418 -1.6374

O=NOc1cccc(CC(F)(F)F)c1, C8H6F3NO2:

Rotational constants (GHz): 1.401, 0.333, 0.295

20
C8H6F3NO2
H -1.1610 0.4778 2.6211
H -2.6179 -0.2219 -1.8349
C -0.3517 0.2842 0.6377
H 0.5423 0.9162 2.4895
F -0.7357 -2.0734 2.3071
C 0.6209 0.6600 -1.5270
F 1.3448 -1.5432 2.1307
F 0.2852 -1.1516 3.9655
C -1.6744 0.0129 -1.3637
C -0.5846 0.3678 -2.1502
C 0.1708 -1.1453 2.6313
O 1.7326 1.0440 -2.2524
C -0.2203 0.2252 2.1347
H 1.7049 0.8499 0.3021
O 2.8767 0.4616 -3.9956
C 0.7481 0.6197 -0.1457
C -1.5625 -0.0254 0.0205
H -0.6663 0.4260 -3.2253
H -2.4172 -0.2959 0.6250
N 1.9653 0.1111 -3.3702

O=P(O)(O)Oc1cccc(CBr)c1, C7H8BrO4P:

Rotational constants (GHz): 0.891, 0.265, 0.222

21
C7H8BrO4P
C 1.6162 -1.0742 1.5074
C -0.4642 0.0727 1.9166
H 1.7955 -2.1298 -1.6995
Br 3.6039 -0.4580 -1.4407
P -2.0742 1.4438 -1.1461
H 2.8678 -2.5508 -0.3424
C 0.1364 -0.5881 -0.3349
C 2.2848 -1.7621 -0.8047
H -0.1095 -0.6264 -1.3874
O -1.1897 2.6889 -0.7552
C 1.3278 -1.1301 0.1460
H 2.5431 -1.4934 1.8750
H -4.1035 1.6127 -1.7057
O -1.9545 0.5404 0.1431
C 0.7206 -0.4788 2.3870
O -1.7573 0.8384 -2.4317
H -1.1754 0.5430 2.5788
O -3.5567 1.9467 -0.9901
H -0.7182 3.0342 -1.5179
C -0.7373 0.0116 0.5589
H 0.9444 -0.4405 3.4433

O=[N+]([O-])Cc1cccc(C(F)F)c1, C8H7F2NO2:

Rotational constants (GHz): 1.531, 0.437, 0.363

20
C8H7F2NO2
C -0.0922 1.5122 -0.7162
C 1.5422 0.9718 0.9678
C 1.4497 -1.1987 2.2159
H -2.6060 -0.7508 -0.7306
C -1.9590 -0.0681 -1.2706
O -1.3967 -2.0134 -2.4187
F 0.4548 -1.9396 2.7672
H -2.5021 0.8036 -1.6191
H 2.1775 -1.8914 1.7937
H -0.4751 2.1861 -1.4704
H 2.4210 1.2317 1.5395
C -0.2474 -0.5700 0.4868
H 1.5471 2.7837 -0.1771
O -1.2965 -0.1332 -3.5015
C -0.7445 0.3057 -0.4742
H -0.7513 -1.5075 0.6764
C 1.0471 1.8440 0.0060
N -1.5251 -0.8034 -2.5077
F 2.0641 -0.5278 3.2241
C 0.8924 -0.2349 1.2087